## Geometry, computed (gas phase, Å, at the energy minimum)

### C[Si](C)(C)[C@@H]1CC[C@@H]1S, C7H16SSi

Rotational constants (GHz): 1.508, 0.923, 0.732

25
C[Si](C)(C)[C@@H]1CC[C@@H]1S C7H16SSi
C -1.6799 -0.7144 -0.9425
C 0.5918 1.9586 0.0567
C -0.2667 -1.0035 -0.3668
C 0.2558 -0.9453 -1.8360
H -0.1845 -1.9851 0.1089
H -2.2083 -1.6439 -1.1470
H -0.4148 2.3689 -0.0207
H 2.9095 0.2936 1.6065
S -2.8387 0.4326 -0.1576
H 2.8534 -0.3831 -0.0188
H -1.2142 0.6852 2.4339
H 1.1759 2.6208 0.6987
H -0.8714 0.8998 -2.1639
H -3.2739 -0.3909 0.8033
H -0.3103 -0.7697 2.8646
Si 0.5754 0.2332 0.7764
H -1.5105 -0.4173 -3.1682
H 1.0485 1.9788 -0.9343
C 2.3422 -0.3630 0.9449
C -1.0248 -0.1771 -2.2259
H 0.3857 0.8193 3.1683
C -0.2198 0.2425 2.4668
H 2.3815 -1.3697 1.3637
H 1.2039 -0.4390 -2.0136
H 0.2942 -1.9309 -2.2974

### C[Si](C)(C)[C@@H]1CC[C@H]1S, C7H16SSi

Rotational constants (GHz): 1.567, 0.777, 0.637

25
C[Si](C)(C)[C@@H]1CC[C@H]1S C7H16SSi
C -0.7970 0.1819 0.1690
H -1.2184 0.9951 0.7694
H 1.4426 2.5411 0.5281
C -1.3959 0.2816 -1.2612
C 1.8245 1.7269 -0.0895
H -2.9586 -1.3326 -1.5141
H -1.1435 -1.9971 0.0959
C 1.4236 -0.2756 2.1997
H 0.9610 -1.2143 2.5091
H 2.4972 -0.3607 2.3744
H -2.4190 2.3868 -1.0134
S -1.6891 1.8867 -2.0182
H 1.3075 -2.2406 -0.4166
Si 1.0605 0.0971 0.4044
C 1.7458 -1.2738 -0.6689
H 1.5602 -1.0874 -1.7278
H 2.8257 -1.3581 -0.5367
H -0.7735 -0.2514 -1.9830
H 2.9099 1.7037 0.0201
C -2.5712 -0.6018 -0.8071
H 1.5922 1.9679 -1.1275
H -3.3895 0.0177 -0.4411
H -2.1553 -1.2207 1.3277
C -1.6822 -1.0863 0.3583
H 1.0427 0.5138 2.8493

### C[Si](C)(C)[C@@H]1CC[C@@H]1c1ccc(F)cc1, C13H19FSi

Rotational constants (GHz): 0.915, 0.341, 0.301

34
C[Si](C)(C)[C@@H]1CC[C@@H]1c1ccc(F)cc1 C13H19FSi
H 2.0047 0.2018 3.7616
H 0.6484 -1.9161 0.7753
Si -1.0056 -1.0630 -0.8750
C 0.1525 -2.3180 -0.1088
H -2.9349 -1.3761 0.6311
C -1.8878 -1.8640 -2.3184
C 1.3807 0.7258 3.0528
C -0.4683 2.2303 2.6408
H 1.1292 -1.0028 -2.9065
C -2.2716 -0.5412 0.3974
H -1.2597 2.8498 3.0363
H -2.5950 -1.1748 -2.7825
H 3.0208 0.7897 -1.5495
H 0.9190 -2.6493 -0.8113
C -0.2414 2.1138 1.2768
C 0.3510 1.5254 3.5061
C 1.1137 0.0096 -2.5031
C 0.7790 1.3020 0.7718
H -1.7997 -0.2150 1.3242
H -1.1852 -2.1881 -3.0877
H -0.8765 2.6556 0.5873
H -0.8264 1.0555 -2.0687
C 1.5873 0.6211 1.6788
H -2.8896 0.2802 0.0303
H -0.4129 -3.1993 0.2007
H 2.3962 0.0009 1.3187
C -0.0813 0.4139 -1.5888
H -2.4468 -2.7417 -1.9894
C 2.0662 0.3161 -1.3301
H 1.2475 0.7142 -3.3233
F 0.1401 1.6305 4.8299
H 2.2398 -0.5808 -0.7373
H 1.0476 2.2017 -1.1257
C 0.9592 1.1925 -0.7140

### C[Si](C)(C)[C@@H]1CC[C@@H]1c1cccs1, C11H18SSi

Rotational constants (GHz): 0.970, 0.469, 0.413

31
C[Si](C)(C)[C@@H]1CC[C@@H]1c1cccs1 C11H18SSi
H -2.4309 1.0612 -1.1106
H 1.5442 2.2115 0.7010
H -1.5741 -0.7002 4.0310
C 2.3398 0.2137 0.5201
C -2.1657 0.0573 -0.7752
H 2.4902 -0.4690 -1.6288
H 2.9636 1.2106 -1.3277
H -0.6849 -2.8470 -1.0708
H 1.0076 -2.3958 -0.8955
C 0.8282 0.8987 -0.8700
S -1.0566 2.2076 1.9885
C 2.2999 0.4072 -1.0096
C 1.1547 1.1930 0.6324
C -0.4005 -0.5092 -3.1975
C -0.1022 -0.1007 2.4853
H 0.5849 1.7930 -1.4509
H 3.2529 0.4720 1.0514
C -1.2383 0.0486 3.3303
H 0.5259 -0.9783 2.4744
C -0.0122 -2.1004 -0.6436
H -2.7284 1.6308 3.6714
H 0.5932 -0.7795 -3.5590
H -2.2615 0.0325 0.3111
C 0.1231 0.9880 1.6869
H 2.0408 -0.7981 0.7903
Si -0.4449 -0.4121 -1.3284
C -1.8580 1.2527 3.1628
H -0.6696 0.4474 -3.6484
H -2.8957 -0.6377 -1.1954
H -0.1232 -2.1384 0.4397
H -1.1024 -1.2595 -3.5653

### Cc1ccc([C@@H]2CC[C@@H]2C(C)(C)C)cc1, C15H22

Rotational constants (GHz): 1.041, 0.394, 0.350

37
Cc1ccc([C@@H]2CC[C@@H]2C(C)(C)C)cc1 C15H22
H 2.7997 2.7548 1.3571
H -0.0212 -1.8275 1.7815
H -1.3087 1.6725 1.4318
H -2.7918 0.1470 -2.4926
H 0.8818 0.0670 2.8131
C -0.4448 -0.8849 1.4349
C 2.6212 0.0819 0.7976
C -1.5536 -1.5065 -4.2645
H -2.3032 -2.2817 -4.4288
C -2.0158 -0.4448 -2.0237
C 0.3983 0.3692 1.8779
C -0.0495 -1.9406 -0.7991
H 3.4426 0.5739 0.2740
C 0.9884 1.6117 -0.2959
C -1.7785 -0.3021 -0.6613
H -1.5412 -0.7296 3.3217
H 1.7904 2.1899 -0.7591
C -1.2733 -1.3337 -2.7986
H 0.2982 -2.7921 -2.7340
C 1.4777 1.0643 1.0452
H -2.3763 0.4027 -0.0999
C -0.9187 1.0777 2.2572
H -0.6539 -1.7979 -4.8037
C -0.7769 -1.0362 -0.0236
C -0.2872 -2.0844 -2.1605
H 2.3818 1.8933 2.8428
H 3.0080 -0.3108 1.7399
H 0.1332 2.2770 -0.1713
H 1.2002 2.9591 2.0744
H -0.9226 1.6831 3.1616
C -1.5838 -0.3131 2.3168
H 2.2896 -0.7575 0.1864
H -1.9308 -0.5841 -4.7026
H 0.7053 0.8195 -0.9854
H -2.5980 -0.4132 1.9359
H 0.7182 -2.5411 -0.3267
C 1.9953 2.2370 1.8816

### Cc1ccc([C@@H]2CC[C@H]2C(N)=O)cc1, C12H15NO

Rotational constants (GHz): 1.441, 0.377, 0.336

29
Cc1ccc([C@@H]2CC[C@H]2C(N)=O)cc1 C12H15NO
C -0.9391 -1.0206 -0.1120
H -2.9120 -1.7227 0.3323
H 0.7909 1.1196 1.9152
H -4.6988 1.5161 0.1751
H -0.4875 -1.9845 0.0875
H 2.0445 2.0237 2.6863
O 3.9034 0.7304 1.6384
C 2.1676 -0.5694 0.6083
C -4.4267 0.4977 -0.0962
H 3.4946 -2.2662 -0.0531
H 1.3656 -2.1383 -1.3718
C -0.1377 0.0548 -0.5033
H -0.1602 2.1279 -1.0445
H 3.9514 -0.6462 -0.6122
H -4.9172 0.2650 -1.0421
H -4.8281 -0.1767 0.6582
C 3.1161 -1.2942 -0.3558
H 1.7734 0.8618 -0.9696
C 1.3472 -0.0830 -0.6249
C -2.9363 0.3506 -0.2177
C 1.9921 -1.2480 -1.4152
N 1.7564 1.2083 2.1767
H 2.2634 -1.0516 -2.4495
C -2.3129 -0.8740 0.0270
H -2.5955 2.3867 -0.7941
C 2.7161 0.5023 1.5124
C -2.1378 1.4247 -0.6021
C -0.7610 1.2788 -0.7428
H 1.5683 -1.2731 1.1895